Conformers (computed, gas phase, atoms numbered as in the SMILES, hydrogens last, machine-learned potential, ±0.1 kcal/mol):

O=CN1CCC(O)CC1:

conformer	shape	ΔE (kcal/mol)
1	O1-C2-N3-C4 177°; C5-C6-O7-H16 -178°	0.00
2	O1-C2-N3-C4 176°; C5-C6-O7-H16 -65°	0.20
3	O1-C2-N3-C4 -176°; C5-C6-O7-H16 -174°	4.90
4	O1-C2-N3-C4 -2°; C5-C6-O7-H16 65°	5.06
5	O1-C2-N3-C4 2°; C5-C6-O7-H16 67°	5.89

CC(=O)c1sccc1SCC[C@@](C)(c1ccccn1)C(C)(C)C:

conformer	shape	ΔE (kcal/mol)
1	C1-C2-C4-S5 -7°; C7-C8-S9-C10 -118°; C8-S9-C10-C11 62°; S9-C10-C11-C12 -166°; C10-C11-C12-C13 -53°	0.00
2	C1-C2-C4-S5 -179°; C7-C8-S9-C10 -26°; C8-S9-C10-C11 -68°; S9-C10-C11-C12 179°; C10-C11-C12-C13 -59°	0.66
3	C1-C2-C4-S5 2°; C7-C8-S9-C10 -2°; C8-S9-C10-C11 180°; S9-C10-C11-C12 -169°; C10-C11-C12-C13 -57°	1.18
4	C1-C2-C4-S5 -179°; C7-C8-S9-C10 -1°; C8-S9-C10-C11 -177°; S9-C10-C11-C12 100°; C10-C11-C12-C13 -59°	2.45
5	C1-C2-C4-S5 -175°; C7-C8-S9-C10 -98°; C8-S9-C10-C11 67°; S9-C10-C11-C12 93°; C10-C11-C12-C13 -57°	3.70

NCO[C@@H](c1nccnn1)[C@@H]1C[C@@H](B(O)O)CC[C@H]1O:

conformer	shape	ΔE (kcal/mol)
1	H21-N1-C2-O3 -172°; N1-C2-O3-C4 98°; C2-O3-C4-C5 162°; O3-C4-C5-N6 35°; O3-C4-C11-C12 -52°; C4 on C11 equatorial; B14 on C13 axial; O20 on C19 equatorial; hydrogen bond O16-H···N1 1.91 Å; hydrogen bond O20-H···N10 2.21 Å	0.00
2	H21-N1-C2-O3 -154°; N1-C2-O3-C4 67°; C2-O3-C4-C5 82°; O3-C4-C5-N6 -3°; O3-C4-C11-C12 64°; C4 on C11 equatorial; B14 on C13 axial; O20 on C19 equatorial	4.61
3	H21-N1-C2-O3 -70°; N1-C2-O3-C4 69°; C2-O3-C4-C5 69°; O3-C4-C5-N6 26°; O3-C4-C11-C12 -76°; C4 on C11 equatorial; B14 on C13 axial; O20 on C19 equatorial	5.53
4	H21-N1-C2-O3 58°; N1-C2-O3-C4 -175°; C2-O3-C4-C5 157°; O3-C4-C5-N6 29°; O3-C4-C11-C12 -69°; C4 on C11 equatorial; B14 on C13 axial; O20 on C19 equatorial	6.84
5	H21-N1-C2-O3 60°; N1-C2-O3-C4 179°; C2-O3-C4-C5 72°; O3-C4-C5-N6 58°; O3-C4-C11-C12 -171°	7.28